Computed deprotonation enthalpies (isolated molecules, 298.15 K, from a machine-learned potential, ±2 kJ/mol)

O=C1CCC(CO)N1

| ion formed | atom | deprotonation enthalpy (kJ/mol) |
| --- | --- | --- |
| O=C1CCC(CO)[N-]1 | N | 1474.8 |
| O=C1CCC(C[O-])N1 | O | 1515.4 |
| O=C1[CH-]CC(CO)N1 | C | 1547.3 |

CC(=O)OC=CCc1ccccc1

| ion formed | atom | deprotonation enthalpy (kJ/mol) |
| --- | --- | --- |
| [CH2-]C(=O)OC=CCc1ccccc1 | C | 1506.2 |